Conformers of C1C[C@@]23CCSC[C@@H]2COC[C@H]3N1 (computed, isolated molecules, atoms numbered as in the SMILES, hydrogens last, ±0.4 kJ/mol):

| conformer | shape | ΔE (kJ/mol) |
| --- | --- | --- |
| 1 | differs in other angles | 0.0 |
| 2 | differs in other angles | 4.1 |
| 3 | differs in other angles | 6.9 |
| 4 | differs in other angles | 19.5 |
| 5 | differs in other angles | 26.9 |